Distorted molecules: calculated positions (Å) and forces (eV/Å, ±0.009); atoms in the order of the SMILES, hydrogens last

C#CP(C)C:

Energy above the relaxed shape: 2.339 eV

12
positions, forces
C -1.597 -1.440 -1.567 -0.634 0.182 0.843
C -0.686 -0.828 -1.022 1.154 0.065 -0.421
P 0.893 0.014 -0.445 -0.908 -5.162 0.064
C 0.199 1.553 -0.340 2.971 4.852 0.972
C 0.773 -0.699 1.359 13.575 -2.455 -7.164
H -2.585 -1.881 -1.705 0.956 0.264 -0.219
H -0.640 1.675 0.260 -1.439 0.224 1.191
H 1.134 2.302 0.093 -2.702 -1.797 -1.181
H -0.032 1.881 -1.336 0.019 0.361 -0.446
H 1.705 -0.166 1.695 -1.318 -0.521 0.838
H -0.031 -0.547 1.695 -11.152 2.422 5.352
H 1.049 -1.804 1.268 -0.524 1.565 0.173

CC(=O)C[C@@](N)(C#N)CCO:

Energy above the relaxed shape: 1.288 eV

23
positions, forces
C 2.687 -0.379 1.866 3.747 -1.615 -2.746
C 1.825 -0.221 0.665 1.400 0.545 -0.348
O 2.204 0.370 -0.324 0.037 0.124 -0.211
C 0.515 -0.844 0.777 -1.568 -2.666 -2.029
C -0.600 -0.430 -0.282 2.204 -0.753 1.565
N -0.170 -0.620 -1.660 -0.021 -3.139 -0.794
C -1.747 -1.284 0.070 6.401 4.939 -2.024
N -2.638 -1.913 0.192 -6.590 -4.815 1.271
C -0.891 1.002 -0.070 -1.326 2.492 0.365
C -2.041 1.519 -1.018 -1.314 1.255 3.394
O -1.740 1.590 -2.335 -0.229 1.974 -0.927
H 2.337 0.141 2.627 -2.012 2.361 3.640
H 2.804 -1.401 2.185 -0.391 -0.534 0.029
H 3.751 -0.021 1.747 -1.219 -0.190 -0.482
H 0.650 -1.983 0.646 0.063 1.506 0.289
H 0.125 -0.728 1.745 -0.512 0.183 1.418
H 0.763 -0.222 -1.788 -0.298 -0.052 0.322
H -0.070 -1.691 -1.833 -0.206 2.545 0.214
H 0.006 1.621 -0.289 -0.412 -0.539 0.107
H -1.173 1.214 1.023 0.223 -0.372 -1.537
H -2.294 2.579 -0.626 0.235 -1.615 -0.749
H -2.956 0.885 -0.871 0.602 0.429 0.207
H -1.290 0.800 -2.498 1.186 -2.065 -0.972

C[C@@H]1C(=O)NC(=O)[C@@H]1S(C)(=O)=O:

Energy above the relaxed shape: 3.112 eV

21
positions, forces
C 0.062 -1.470 -1.709 -4.201 -0.709 -4.662
C 0.045 0.008 -1.544 -1.905 -2.844 3.953
C 1.350 0.591 -1.641 3.342 5.455 0.202
O 2.209 0.543 -2.519 -1.643 -0.945 1.420
N 1.395 1.640 -0.598 -2.617 -2.715 -0.648
C 0.180 1.594 0.305 6.260 -3.246 -6.450
O 0.149 2.370 1.119 -1.942 5.067 5.883
C -0.594 0.385 -0.048 1.494 1.761 -2.699
S -0.345 -0.789 1.200 -3.794 -3.889 0.014
C -0.956 -0.011 2.613 6.464 0.500 3.865
O -1.353 -1.882 0.888 3.030 2.517 0.830
O 1.052 -1.029 1.389 -0.088 -0.081 -0.461
H -1.040 -1.929 -1.720 2.364 1.118 0.305
H 0.428 -1.693 -2.746 -0.045 0.166 0.904
H 0.614 -1.982 -1.053 2.105 -1.798 2.559
H -0.643 0.372 -2.218 -1.116 1.309 -1.627
H 2.031 2.425 -0.562 0.073 -0.306 -0.076
H -1.546 0.882 -0.102 -1.285 -1.139 -0.038
H -0.797 -0.756 3.491 -0.069 0.867 -1.676
H -1.930 0.173 2.615 -4.065 1.222 -0.495
H -0.206 0.924 2.936 -2.362 -2.315 -1.104

COCCC(=S)c1ccc(C)cc1:

Energy above the relaxed shape: 1.417 eV

27
positions, forces
C 1.209 -3.646 -0.081 -1.504 -2.508 -2.328
O 0.855 -2.348 -0.566 0.350 -2.123 0.040
C 0.217 -2.487 -1.845 2.988 3.480 0.478
C -0.083 -1.033 -2.178 -1.058 -0.120 -3.515
C -1.216 -0.450 -1.416 1.019 1.176 2.237
S -2.743 -0.929 -1.529 -0.894 -0.477 -0.474
C -0.839 0.572 -0.362 2.328 -0.205 -0.326
C -1.710 1.527 0.095 0.754 0.493 1.840
C -1.334 2.466 1.112 -0.810 -0.825 -1.419
C -0.040 2.514 1.613 1.073 0.769 0.010
C 0.405 3.595 2.666 -1.065 -1.480 -3.429
C 0.938 1.661 1.025 -2.957 -0.980 0.143
C 0.518 0.656 0.141 0.653 -0.253 -1.213
H 0.274 -4.291 0.018 0.746 0.847 -0.138
H 1.632 -3.700 0.888 0.787 0.820 0.753
H 1.832 -4.295 -0.841 -0.677 1.620 1.277
H -0.653 -3.004 -1.875 -2.714 -1.848 0.604
H 0.877 -2.896 -2.602 0.491 -0.192 0.036
H 0.777 -0.378 -2.248 0.299 -0.196 0.612
H -0.439 -1.020 -3.266 0.245 -0.216 1.190
H -2.717 1.424 -0.198 -1.074 0.351 -0.410
H -2.153 3.132 1.373 0.499 0.106 0.503
H -0.389 3.644 3.326 -1.309 0.313 1.749
H 1.306 3.282 3.120 0.972 0.198 0.415
H 0.402 4.510 2.077 0.675 0.262 0.445
H 1.885 1.597 1.466 1.390 0.159 0.238
H 1.308 -0.050 -0.257 -1.207 0.829 0.684

O=CCC(=O)O/N=C/CCO:

Energy above the relaxed shape: 0.396 eV

20
positions, forces
O 1.754 0.970 4.607 0.718 -0.572 -2.509
C 2.077 0.776 3.422 -0.769 1.282 2.763
C 1.639 -0.415 2.644 0.317 -0.137 -0.183
C 1.262 -0.030 1.252 0.564 0.759 -1.938
O 1.940 0.661 0.512 -1.003 -0.944 1.178
O 0.046 -0.573 0.899 0.648 -0.068 0.932
N -0.263 -0.374 -0.448 -0.496 0.529 -0.663
C -1.529 -0.502 -0.620 1.566 -0.855 1.589
C -2.100 -0.358 -1.930 0.378 2.114 -2.144
C -1.088 0.026 -3.066 1.611 -0.592 3.742
O -0.468 1.263 -2.785 0.439 0.442 0.358
H 2.687 1.518 2.887 0.028 -0.161 0.016
H 0.855 -0.945 3.145 -0.300 -0.261 0.311
H 2.535 -1.040 2.572 -0.131 -0.179 -0.124
H -2.101 -0.817 0.247 -0.399 0.241 -0.047
H -2.845 0.443 -1.892 -0.047 0.013 0.063
H -2.618 -1.205 -2.253 -0.884 -1.625 -0.217
H -0.306 -0.754 -3.093 -0.463 0.101 -0.320
H -1.574 0.119 -3.966 -1.096 0.145 -2.018
H 0.133 1.174 -2.014 -0.680 -0.232 -0.789

COc1ccc(-c2cc([N+](=O)[O-])no2)cc1:

Energy above the relaxed shape: 0.340 eV

24
positions, forces
C -2.944 -3.194 1.797 -0.012 -0.017 -0.001
O -2.058 -2.235 2.348 0.016 0.024 -0.003
C -1.350 -1.479 1.479 -0.023 -0.042 0.004
C -1.420 -1.597 0.093 0.017 0.027 -0.024
C -0.647 -0.763 -0.708 -0.011 -0.033 0.023
C 0.198 0.188 -0.142 -0.052 -0.050 -0.112
C 1.000 1.065 -0.978 1.116 1.284 1.112
C 1.909 2.102 -0.637 -2.662 -3.167 -7.000
C 2.269 2.480 -2.002 -0.006 0.023 1.641
N 3.208 3.544 -2.312 0.035 0.029 -0.080
O 3.440 3.787 -3.479 0.027 0.030 -0.047
O 3.693 4.114 -1.342 -0.004 -0.004 -0.023
N 1.703 1.815 -2.972 0.161 0.193 0.379
O 0.892 0.911 -2.318 0.143 0.178 0.528
C 0.262 0.294 1.253 -0.003 -0.002 0.046
C -0.501 -0.528 2.056 0.029 0.037 -0.038
H -3.416 -3.682 2.643 0.002 0.002 -0.004
H -2.404 -3.933 1.204 0.001 0.001 0.003
H -3.705 -2.715 1.180 0.001 -0.002 0.002
H -2.064 -2.324 -0.374 -0.014 -0.012 0.001
H -0.702 -0.857 -1.783 -0.010 0.001 0.012
H 2.213 2.468 0.227 1.253 1.510 3.570
H 0.912 1.027 1.711 -0.008 -0.014 -0.007
H -0.461 -0.456 3.132 0.002 0.004 0.017